Conformers, calculated (isolated molecules, atoms numbered as in the SMILES, hydrogens last, machine-learned potential, ±0.4 kJ/mol)

CC(C)[C@@]1(S)NC[C@H](OC(=O)c2coc(C#N)n2)S1:

conformer: shape | relative energy (kJ/mol)
1: C1-C2-C4-S5 62°; C2-C4-S5-H27 56°; C7-C8-O9-C10 83°; C8-O9-C10-O11 -3°; O9-C10-C12-C13 -4° | 0.0
2: C1-C2-C4-S5 63°; C2-C4-S5-H27 70°; C7-C8-O9-C10 75°; C8-O9-C10-O11 -1°; O9-C10-C12-C13 3° | 2.9
3: C1-C2-C4-S5 -58°; C2-C4-S5-H27 -153°; C7-C8-O9-C10 83°; C8-O9-C10-O11 -3°; O9-C10-C12-C13 -4° | 3.3
4: C1-C2-C4-S5 64°; C2-C4-S5-H27 50°; C7-C8-O9-C10 87°; C8-O9-C10-O11 0°; O9-C10-C12-C13 -177° | 3.8
5: C1-C2-C4-S5 63°; C2-C4-S5-H27 70°; C7-C8-O9-C10 74°; C8-O9-C10-O11 -1°; O9-C10-C12-C13 180° | 5.0

C[Si](C)(C)c1nnn(C(=O)O[C@@H]2CCSC2)n1:

1: C1-Si2-C5-N6 162°; N7-N8-C9-O10 178°; N8-C9-O11-C12 -180°; C9-O11-C12-C13 -167° | 0.0
2: C1-Si2-C5-N6 80°; N7-N8-C9-O10 0°; N8-C9-O11-C12 -179°; C9-O11-C12-C13 -166° | 1.0
3: C1-Si2-C5-N6 -7°; N7-N8-C9-O10 180°; N8-C9-O11-C12 179°; C9-O11-C12-C13 -81° | 3.1
4: C1-Si2-C5-N6 -127°; N7-N8-C9-O10 -4°; N8-C9-O11-C12 177°; C9-O11-C12-C13 -84° | 3.6
5: C1-Si2-C5-N6 -15°; N7-N8-C9-O10 -178°; N8-C9-O11-C12 -180°; C9-O11-C12-C13 -79° | 5.9

CO[C@@H]1C[C@@H]1[C@@H](Oc1ccccc1)S(C)(=O)=O:

1: C1-O2-C3-C4 164°; C4-C5-C6-O7 59°; C5-C6-O7-C8 -124°; C6-O7-C8-C9 29°; C5-C6-S14-C15 -174° | 0.0
2: C1-O2-C3-C4 166°; C4-C5-C6-O7 65°; C5-C6-O7-C8 -129°; C6-O7-C8-C9 145°; C5-C6-S14-C15 -74° | 0.8
3: C1-O2-C3-C4 157°; C4-C5-C6-O7 -21°; C5-C6-O7-C8 -126°; C6-O7-C8-C9 138°; C5-C6-S14-C15 -70° | 2.6
4: C1-O2-C3-C4 -80°; C4-C5-C6-O7 77°; C5-C6-O7-C8 -135°; C6-O7-C8-C9 150°; C5-C6-S14-C15 64° | 5.9
5: C1-O2-C3-C4 -84°; C4-C5-C6-O7 55°; C5-C6-O7-C8 -117°; C6-O7-C8-C9 23°; C5-C6-S14-C15 -176° | 7.4

CO[C@@H]1C[C@H]1[C@H](Oc1ccccc1)S(C)(=O)=O:

1: C1-O2-C3-C4 153°; C4-C5-C6-O7 30°; C5-C6-O7-C8 131°; C6-O7-C8-C9 -144°; C5-C6-S14-C15 67° | 0.0
2: C1-O2-C3-C4 -84°; C4-C5-C6-O7 29°; C5-C6-O7-C8 133°; C6-O7-C8-C9 -148°; C5-C6-S14-C15 67° | 1.3
3: C1-O2-C3-C4 151°; C4-C5-C6-O7 -92°; C5-C6-O7-C8 129°; C6-O7-C8-C9 148°; C5-C6-S14-C15 169° | 3.7
4: C1-O2-C3-C4 -83°; C4-C5-C6-O7 44°; C5-C6-O7-C8 101°; C6-O7-C8-C9 160°; C5-C6-S14-C15 -177° | 5.2
5: C1-O2-C3-C4 151°; C4-C5-C6-O7 -97°; C5-C6-O7-C8 89°; C6-O7-C8-C9 9°; C5-C6-S14-C15 170° | 5.3

CC#CC[C@@H](C=O)C(C)=O:

1: C3-C4-C5-C6 59°; C4-C5-C6-O7 -159°; C4-C5-C8-C9 162° | 0.0
2: C3-C4-C5-C6 178°; C4-C5-C6-O7 6°; C4-C5-C8-C9 -30° | 1.3
3: C3-C4-C5-C6 179°; C4-C5-C6-O7 -110°; C4-C5-C8-C9 117° | 3.5
4: C3-C4-C5-C6 63°; C4-C5-C6-O7 137°; C4-C5-C8-C9 164° | 3.9
5: C3-C4-C5-C6 166°; C4-C5-C6-O7 140°; C4-C5-C8-C9 153° | 7.2

CC#CC/C=C\Oc1ccccc1:

1: C3-C4-C5-C6 -131°; C5-C6-O7-C8 147°; C6-O7-C8-C9 155° | 0.0
2: C3-C4-C5-C6 134°; C5-C6-O7-C8 -149°; C6-O7-C8-C9 29° | 0.1
3: C3-C4-C5-C6 129°; C5-C6-O7-C8 -147°; C6-O7-C8-C9 -153° | 0.1
4: C3-C4-C5-C6 -125°; C5-C6-O7-C8 -151°; C6-O7-C8-C9 -156° | 0.9
5: C3-C4-C5-C6 129°; C5-C6-O7-C8 150°; C6-O7-C8-C9 155° | 1.0